Computed reaction thermochemistry (gas phase, 298.15 K, machine-learned potential, ±0.6 kcal/mol)

reaction: type; ΔH (kcal/mol)
CC(O)C(O)B(O)O → CC(O)C(=O)B(O)O + [H][H]: loss of hydrogen from the alcohol; 18.7
CC(O)C(O)B(O)O → CC(O)=CB(O)O + O: loss of water; -3.3
CC(O)C(O)B(O)O → CC(=O)C(O)B(O)O + [H][H]: loss of hydrogen from the alcohol; 11.4
CC(O)C(O)B(O)O + ClCl → OB(O)C(O)C(O)CCl + Cl: chlorination of a saturated carbon; -29.3
CC(O)C(O)B(O)O + C → CC(O)B(O)O + CCO: exchange of groups with methane; 8.7
CC(O)C(O)B(O)O + ClCl → CC(O)(Cl)C(O)B(O)O + Cl: chlorination of a saturated carbon; -34.3
CC(O)C(O)B(O)O → C=CC(O)B(O)O + O: loss of water; 13.9
CC(O)C(O)B(O)O + C → CC(C)O + OCB(O)O: exchange of groups with methane; 6.9
CC(O)C(O)C(F)(F)F → CC(O)C(=O)C(F)(F)F + [H][H]: loss of hydrogen from the alcohol; 24.5
CC(O)C(O)C(F)(F)F + ClCl → OC(CCl)C(O)C(F)(F)F + Cl: chlorination of a saturated carbon; -26.9
CC(O)C(O)C(F)(F)F + C → CC + OCC(O)C(F)(F)F: exchange of groups with methane; 6.9
CC(O)C(O)C(F)(F)F → CC=C(O)C(F)(F)F + O: loss of water; 10.7
CC(O)C(O)C(F)(F)F → CC(=O)C(O)C(F)(F)F + [H][H]: loss of hydrogen from the alcohol; 16.4
CC(O)C(O)C(F)(F)F → CC(O)=CC(F)(F)F + O: loss of water; 4.8
CC(O)C(O)C(F)(F)F + ClCl → CC(O)C(O)(Cl)C(F)(F)F + Cl: chlorination of a saturated carbon; -29.2
CC(O)C(O)C(F)F → CC(O)C=C(F)F + O: loss of water; 17.2
CC(O)C(O)C(F)F → C=CC(O)C(F)F + O: loss of water; 14.3
CC(O)C(O)C(F)F → CC(=O)C(O)C(F)F + [H][H]: loss of hydrogen from the alcohol; 15.5
CC(O)C(O)C(F)F + C → CC(F)F + CC(O)CO: exchange of groups with methane; 3.8
CC(O)C(O)C(F)F + ClCl → CC(O)C(O)(Cl)C(F)F + Cl: chlorination of a saturated carbon; -29.9
CC(O)C(O)C(F)F + ClCl → CC(O)C(O)C(F)(F)Cl + Cl: chlorination of a saturated carbon; -27.2
CC(O)C(O)C(F)F → CC(O)C(=O)C(F)F + [H][H]: loss of hydrogen from the alcohol; 22.9
CC(O)C(O)C(F)F + C → CC(C)O + OCC(F)F: exchange of groups with methane; 7.1
CC(O)C(O)C=O → CC(O)=CC=O + O: loss of water; -5.5
CC(O)C(O)C=O + CN → CN=CC(O)C(C)O + O: imine formation with methylamine; -6.4
CC(O)C(O)C=O + NO → CC(O)C(O)C=NO + O: oxime formation; -11.9
CC(O)C(O)C=O + CO → COC(O)C(O)C(C)O: addition of methanol to the carbonyl group; -12.5
CC(O)C(O)C=O → CC(=O)C(O)C=O + [H][H]: loss of hydrogen from the alcohol; 16.3
CC(O)C(O)C=O + [H][H] → CC(O)C(O)CO: hydrogenation of the C=O bond; -18.2
CC(O)C(O)C=O + OO → CC(O)C(O)C(=O)O + O: oxidation of the C(=O)-H group with hydrogen peroxide; -87.7
CC(O)C(O)C=O + C#N → CC(O)C(O)C(O)C#N: addition of hydrogen cyanide to the carbonyl group; -14.3